Conformers (calculated, gas phase, atoms numbered as in the SMILES, hydrogens last, machine-learned potential, ±0.004 eV)

CO[C@@](O)(Cc1ccco1)[Si](C)(C)C:

conformer: shape | energy above the lowest (eV)
1: C1-O2-C3-O4 -63°; O2-C3-O4-H18 -59°; O2-C3-C5-C6 66°; C3-C5-C6-C7 115°; O2-C3-Si11-C12 -49° | 0.000
2: C1-O2-C3-O4 66°; O2-C3-O4-H18 61°; O2-C3-C5-C6 67°; C3-C5-C6-C7 -69°; O2-C3-Si11-C12 -164° | 0.021
3: C1-O2-C3-O4 60°; O2-C3-O4-H18 71°; O2-C3-C5-C6 -54°; C3-C5-C6-C7 115°; O2-C3-Si11-C12 -43° | 0.032
4: C1-O2-C3-O4 -61°; O2-C3-O4-H18 163°; O2-C3-C5-C6 171°; C3-C5-C6-C7 -119°; O2-C3-Si11-C12 46° | 0.059
5: C1-O2-C3-O4 -57°; O2-C3-O4-H18 89°; O2-C3-C5-C6 59°; C3-C5-C6-C7 -67°; O2-C3-Si11-C12 -52° | 0.102

CO[C@@](O)(Cc1cccs1)[S@@](C)=O:

1: C1-O2-C3-O4 37°; O2-C3-O4-H17 -93°; O2-C3-C5-C6 65°; C3-C5-C6-C7 103°; O2-C3-S11-C12 -22°; hydrogen bond O4-H···O13 1.87 Å | 0.000
2: C1-O2-C3-O4 -52°; O2-C3-O4-H17 -81°; O2-C3-C5-C6 61°; C3-C5-C6-C7 102°; O2-C3-S11-C12 -24°; hydrogen bond O4-H···O13 1.90 Å | 0.027
3: C1-O2-C3-O4 -57°; O2-C3-O4-H17 -146°; O2-C3-C5-C6 54°; C3-C5-C6-C7 105°; O2-C3-S11-C12 47°; hydrogen bond O4-H···O13 1.92 Å | 0.069
4: C1-O2-C3-O4 37°; O2-C3-O4-H17 -91°; O2-C3-C5-C6 169°; C3-C5-C6-C7 63°; O2-C3-S11-C12 -27°; hydrogen bond O4-H···O13 1.92 Å | 0.091
5: C1-O2-C3-O4 -27°; O2-C3-O4-H17 -144°; O2-C3-C5-C6 -64°; C3-C5-C6-C7 -77°; O2-C3-S11-C12 45°; hydrogen bond O4-H···O13 1.86 Å | 0.115